## Computed conformers (gas phase, atoms numbered as in the SMILES, hydrogens last, ±0.4 kJ/mol)

### CN([C@H](F)C(=O)OCS)[C@@]1(CO)CCC[C@H](O)[C@@H]1Cl

| conformer | shape | relative energy (kJ/mol) |
| --- | --- | --- |
| 1 | C1-N2-C3-F4 83°; N2-C3-C5-O6 -57°; C3-C5-O7-C8 179°; C5-O7-C8-S9 -77°; O7-C8-S9-H26 81°; hydrogen bond O12-H···O6 1.91 Å | 0.0 |
| 2 | C1-N2-C3-F4 -84°; N2-C3-C5-O6 -53°; C3-C5-O7-C8 175°; C5-O7-C8-S9 -77°; O7-C8-S9-H26 80°; hydrogen bond O17-H···O12 1.85 Å | 13.6 |
| 3 | C1-N2-C3-F4 66°; N2-C3-C5-O6 -83°; C3-C5-O7-C8 -174°; C5-O7-C8-S9 77°; O7-C8-S9-H26 81°; hydrogen bond O17-H···O12 1.90 Å | 14.9 |
| 4 | C1-N2-C3-F4 57°; N2-C3-C5-O6 -61°; C3-C5-O7-C8 177°; C5-O7-C8-S9 -76°; O7-C8-S9-H26 79° | 26.4 |
| 5 | C1-N2-C3-F4 -86°; N2-C3-C5-O6 140°; C3-C5-O7-C8 -177°; C5-O7-C8-S9 175°; O7-C8-S9-H26 73°; N2 on C10 equatorial; C11 on C10 axial; O17 on C16 axial; Cl19 on C18 equatorial; hydrogen bond O12-H···O17 1.79 Å | 27.6 |

### CN(C(N)=O)c1cnc(CCO)[nH]1

| conformer | shape | relative energy (kJ/mol) |
| --- | --- | --- |
| 1 | C1-N2-C3-N4 -2°; N2-C3-N4-H17 -35°; C1-N2-C6-C7 7°; N8-C9-C10-C11 28°; C9-C10-C11-O12 -64°; hydrogen bond O12-H···N8 2.02 Å; hydrogen bond N13-H···O5 1.98 Å | 0.0 |
| 2 | C1-N2-C3-N4 -180°; N2-C3-N4-H17 167°; C1-N2-C6-C7 83°; N8-C9-C10-C11 -21°; C9-C10-C11-O12 64°; hydrogen bond O12-H···N8 2.05 Å | 7.2 |
| 3 | C1-N2-C3-N4 1°; N2-C3-N4-H17 35°; C1-N2-C6-C7 -9°; N8-C9-C10-C11 -131°; C9-C10-C11-O12 -68°; hydrogen bond N13-H···O12 2.28 Å; hydrogen bond N13-H···O5 2.05 Å | 11.1 |
| 4 | C1-N2-C3-N4 -2°; N2-C3-N4-H17 -36°; C1-N2-C6-C7 4°; N8-C9-C10-C11 -7°; C9-C10-C11-O12 179°; hydrogen bond N13-H···O5 1.98 Å | 17.5 |
| 5 | C1-N2-C3-N4 -2°; N2-C3-N4-H17 -171°; C1-N2-C6-C7 6°; N8-C9-C10-C11 71°; C9-C10-C11-O12 180°; hydrogen bond N13-H···O5 1.98 Å | 18.3 |

### CN(C(N)=O)c1nnc(Cl)s1

| conformer | shape | relative energy (kJ/mol) |
| --- | --- | --- |
| 1 | C1-N2-C3-N4 179°; N2-C3-N4-H15 1°; C1-N2-C6-N7 -179°; hydrogen bond N4-H···N7 1.89 Å | 0.0 |
| 2 | C1-N2-C3-N4 1°; N2-C3-N4-H15 25°; C1-N2-C6-N7 -2° | 1.4 |
| 3 | C1-N2-C3-N4 -168°; N2-C3-N4-H15 41°; C1-N2-C6-N7 13° | 20.9 |

### CN([C@H](NCc1conn1)P(C)C)C1(CF)CCCCC1

| conformer | shape | relative energy (kJ/mol) |
| --- | --- | --- |
| 1 | C1-N2-C3-N4 48°; N2-C3-N4-C5 140°; C3-N4-C5-C6 -161°; N4-C5-C6-C7 92°; N2-C3-P11-C12 -68°; N2 on C14 equatorial; C15 on C14 axial | 0.0 |
| 2 | C1-N2-C3-N4 45°; N2-C3-N4-C5 139°; C3-N4-C5-C6 -168°; N4-C5-C6-C7 -110°; N2-C3-P11-C12 -70°; N2 on C14 equatorial; C15 on C14 axial | 13.7 |
| 3 | C1-N2-C3-N4 45°; N2-C3-N4-C5 157°; C3-N4-C5-C6 -70°; N4-C5-C6-C7 116°; N2-C3-P11-C12 37°; N2 on C14 equatorial; C15 on C14 axial | 15.1 |
| 4 | C1-N2-C3-N4 80°; N2-C3-N4-C5 84°; C3-N4-C5-C6 -90°; N4-C5-C6-C7 -14°; N2-C3-P11-C12 -57°; N2 on C14 equatorial; C15 on C14 axial | 27.0 |
| 5 | C1-N2-C3-N4 -63°; N2-C3-N4-C5 100°; C3-N4-C5-C6 63°; N4-C5-C6-C7 -101°; N2-C3-P11-C12 -161°; N2 on C14 axial; C15 on C14 equatorial | 28.0 |

### CN([C@H](O)Cl)[C@@H]1c2ncnnc2[C@@H]1C(F)(F)F

| conformer | shape | relative energy (kJ/mol) |
| --- | --- | --- |
| 1 | C1-N2-C3-O4 -166°; N2-C3-O4-H22 -79°; C1-N2-C6-C7 -175°; C12-C13-C14-F15 72°; hydrogen bond O4-H···N8 1.99 Å | 0.0 |
| 2 | C1-N2-C3-O4 56°; N2-C3-O4-H22 -170°; C1-N2-C6-C7 -35°; C12-C13-C14-F15 -166° | 2.9 |
| 3 | C1-N2-C3-O4 63°; N2-C3-O4-H22 53°; C1-N2-C6-C7 -40°; C12-C13-C14-F15 -165° | 9.1 |
| 4 | C1-N2-C3-O4 -166°; N2-C3-O4-H22 49°; C1-N2-C6-C7 -162°; C12-C13-C14-F15 -45° | 14.9 |

### CN([C@H]1c2ncnnc2[C@H]1C(F)(F)F)[C@H](O)Cl

| conformer | shape | relative energy (kJ/mol) |
| --- | --- | --- |
| 1 | C1-N2-C3-C4 4°; C9-C10-C11-F12 168°; C1-N2-C15-O16 -171°; N2-C15-O16-H25 -166° | 0.0 |
| 2 | C1-N2-C3-C4 11°; C9-C10-C11-F12 167°; C1-N2-C15-O16 -170°; N2-C15-O16-H25 51° | 4.9 |
| 3 | C1-N2-C3-C4 173°; C9-C10-C11-F12 47°; C1-N2-C15-O16 55°; N2-C15-O16-H25 -170° | 5.1 |
| 4 | C1-N2-C3-C4 171°; C9-C10-C11-F12 168°; C1-N2-C15-O16 60°; N2-C15-O16-H25 54° | 13.4 |